# Proton affinities (computed, isolated molecules, 298.15 K, ±1.9 kJ/mol)

## CCOC(=O)CC=O

ion formed	atom	proton affinity (kJ/mol)
CCOC(=[OH+])CC=O	O	860.6

## CCOC(=O)CCO

ion formed	atom	proton affinity (kJ/mol)
CCOC(=[OH+])CCO	O	876.0
CC[OH+]C(=O)CCO	O	808.1

## CCOC(=O)CF

ion formed	atom	proton affinity (kJ/mol)
CCOC(=[OH+])CF	O	819.8
CC[OH+]C(=O)CF	O	740.7

## CCOC(=O)CN

ion formed	atom	proton affinity (kJ/mol)
CCOC(=O)C[NH3+]	N	910.3
CCOC(=[OH+])CN	O	880.9

## CCOC(=O)CN(C)C

ion formed	atom	proton affinity (kJ/mol)
CCOC(=O)C[NH+](C)C	N	965.8

## CCOC(=O)COC(C)=O

ion formed	atom	proton affinity (kJ/mol)
CCOC(=[OH+])COC(C)=O	O	861.1
CCOC(=O)COC(C)=[OH+]	O	860.5